**Geometry, calculated (gas phase, Å, at the energy minimum)**

CCCC(=O)NC[N+](=O)[O-], C5H10N2O3:

Rotational constants (GHz): 2.436, 0.791, 0.689

20
CCCC(=O)NC[N+](=O)[O-]
C 1.640 0.099 -1.703
H 0.454 -1.117 -3.032
O 0.004 2.154 3.351
H -0.285 0.421 -2.615
H 1.504 0.819 -0.896
N 0.168 1.276 2.523
C -1.045 0.377 2.285
C -0.939 -0.099 -0.065
O 1.191 1.049 1.906
C 0.300 -0.407 -2.218
H -0.255 -1.338 1.415
H -1.432 -1.512 -1.541
C -0.516 -1.088 -1.125
N -0.842 -0.543 1.240
O -1.377 1.002 -0.320
H 0.048 -1.909 -0.677
H -1.215 -0.111 3.238
H 2.246 -0.723 -1.318
H 2.204 0.586 -2.495
H -1.850 1.064 2.048

CCCC(=O)NCc1ccc(C(F)(F)F)cc1, C12H14F3NO:

Rotational constants (GHz): 0.894, 0.210, 0.189

31
CCCC(=O)NCc1ccc(C(F)(F)F)cc1
H 1.047 1.715 0.243
H 0.964 -1.077 1.111
H 0.721 3.012 -0.906
O 2.682 -0.701 -0.670
H 1.698 1.572 -2.810
F -4.444 -0.212 2.725
C 0.238 -1.813 -1.385
C 2.451 1.192 -2.116
N 0.830 -0.620 -1.965
H -3.954 -1.260 0.599
H -0.319 -2.337 -2.160
C 2.012 -0.123 -1.510
C -3.197 -0.519 3.094
C -0.112 -1.116 1.008
C 2.734 2.218 -1.022
F -2.725 0.514 3.803
H -2.484 -1.850 -1.298
F -3.285 -1.556 3.940
H 3.481 1.799 -0.348
C -2.320 -0.836 1.921
H 3.358 0.991 -2.688
C -2.048 -1.550 -0.354
H 1.064 -2.445 -1.064
H 0.256 -0.027 -2.536
C 1.479 2.589 -0.245
H 1.696 3.325 0.526
H 3.169 3.108 -1.477
C -0.664 -1.499 -0.218
H -0.509 -0.484 3.019
C -0.936 -0.784 2.073
C -2.880 -1.221 0.711

CCCC(=O)NCc1ccc(N)cc1, C11H16N2O:

Rotational constants (GHz): 1.272, 0.345, 0.297

30
CCCC(=O)NCc1ccc(N)cc1
H -2.911 1.357 -1.037
C 2.714 -0.249 2.155
H 1.533 -2.025 1.900
C 1.806 -1.067 1.476
H 3.235 -1.629 3.546
C 3.055 0.981 1.595
H -3.199 0.752 -2.664
H -3.224 -0.222 0.975
C 0.986 0.999 -1.603
C 2.499 1.379 0.384
H -4.589 -0.521 -1.120
H 0.571 -1.314 -0.257
H -3.339 -1.567 -1.778
H -0.818 1.923 -0.969
O -0.942 -0.855 -2.415
C -2.786 0.489 -1.689
C -1.316 0.189 -1.905
C -3.517 -0.720 -1.116
C -3.052 -1.057 0.293
N -0.456 1.168 -1.524
H 4.114 -0.225 3.621
H 1.156 0.250 -2.374
C 1.261 -0.665 0.267
H -3.580 -1.924 0.686
C 1.599 0.568 -0.297
H 2.778 2.338 -0.035
H -1.985 -1.283 0.305
N 3.222 -0.634 3.399
H 1.432 1.937 -1.932
H 3.751 1.630 2.112

CCCNC(=O)CC(C)=O, C7H13NO2:

Rotational constants (GHz): 1.913, 0.819, 0.654

23
CCCNC(=O)CC(C)=O
H 0.345 1.951 -0.929
H -0.095 0.540 -3.618
C -0.288 -1.383 1.556
H 1.256 -0.137 0.004
C -0.317 -1.392 0.030
O 0.935 0.657 1.826
H -0.779 -0.527 4.137
C 0.734 -0.607 -2.022
C 0.381 1.902 -2.018
H 0.377 -1.544 -2.445
H -0.415 1.203 3.885
C 0.041 -0.062 2.223
H -1.248 -1.763 1.895
H -0.229 2.717 -2.404
H 1.412 2.082 -2.326
H 0.480 -2.092 1.878
H -1.825 0.433 3.110
H -1.145 0.386 -2.222
C -0.111 0.555 -2.527
O -1.192 -2.001 -0.564
C -0.789 0.296 3.422
H 1.775 -0.471 -2.315
N 0.698 -0.744 -0.577